One bond to hydrogen stretched or pressed, computed positions (Å) and forces (eV/Å, ±0.009). Atoms in the order of the SMILES, hydrogens last

molecule                                         bond     relaxed length (Å)  length (Å)  force on H, away from its neighbour (eV/Å)  energy above the relaxed shape (eV)
F[C@H](Cc1ccco1)c1ccccc1                         C3–H17   1.091               1.199       -2.584                                      0.155
c1ccc(C[C@H]2[C@H]3[C@H](Oc4ccccc4)[C@@H]23)cc1  C3–H21   1.083               0.953       6.609                                       0.378
CC#C[C@H](Br)CCC(C)C                             C10–H24  1.090               1.003       3.699                                       0.148
C#C[C@](O)(CN(C)C)OC                             C7–H15   1.090               1.198       -2.646                                      0.160
C=C[C@H](CF)S/C=C\N                              C7–H16   1.079               0.950       6.740                                       0.385
N#Cc1ccc(N[C@H](C(=O)O)C2CC2)cc1                 C15–H27  1.081               1.406       -4.743                                      1.036

F[C@H](Cc1ccco1)c1ccccc1

F1: at (-0.859, -0.662, -2.936); force (-0.024, -0.001, 0.010)
C2: at (-0.266, -0.027, -1.850); force (0.089, 0.030, -0.135)
C3: at (1.079, -0.711, -1.614); force (1.206, 0.079, -1.922)
C4: at (1.847, -0.068, -0.520); force (0.023, 0.030, -0.138)
C5: at (2.239, -0.472, 0.713); force (-0.009, -0.050, 0.022)
C6: at (2.895, 0.647, 1.320); force (-0.030, 0.039, -0.078)
C7: at (2.846, 1.647, 0.408); force (0.004, -0.034, 0.016)
O8: at (2.212, 1.232, -0.724); force (0.007, 0.020, 0.028)
C9: at (-1.173, -0.096, -0.656); force (0.001, -0.025, 0.009)
C10: at (-1.097, 0.894, 0.322); force (0.001, -0.021, -0.008)
C11: at (-1.883, 0.810, 1.465); force (-0.011, 0.022, 0.019)
C12: at (-2.757, -0.259, 1.634); force (0.002, -0.003, 0.012)
C13: at (-2.838, -1.244, 0.656); force (-0.021, -0.020, -0.003)
C14: at (-2.047, -1.166, -0.485); force (0.001, -0.009, 0.002)
H15: at (-0.104, 1.012, -2.138); force (-0.004, -0.005, 0.011)
H16: at (0.899, -1.754, -1.354); force (0.050, 0.000, -0.073)
H17: at (1.698, -0.678, -2.640); force (-1.337, -0.080, 2.210)
H18: at (2.067, -1.445, 1.140); force (0.005, 0.006, -0.002)
H19: at (3.338, 0.698, 2.297); force (0.018, -0.001, 0.039)
H20: at (3.205, 2.660, 0.402); force (-0.002, -0.006, -0.005)
H21: at (-0.419, 1.727, 0.191); force (0.006, 0.011, 0.001)
H22: at (-1.817, 1.581, 2.220); force (-0.002, -0.007, -0.004)
H23: at (-3.373, -0.321, 2.520); force (0.007, 0.001, -0.011)
H24: at (-3.521, -2.074, 0.780); force (0.014, 0.017, -0.006)
H25: at (-2.115, -1.926, -1.251); force (0.003, 0.007, 0.006)

c1ccc(C[C@H]2[C@H]3[C@H](Oc4ccccc4)[C@@H]23)cc1

C1: at (0.826, 4.098, 2.261); force (0.045, 0.007, -0.008)
C2: at (1.281, 2.829, 1.916); force (-0.127, 0.084, 0.022)
C3: at (0.372, 1.820, 1.620); force (-2.070, 5.821, 1.561)
C4: at (-1.002, 2.060, 1.664); force (-0.027, 0.130, 0.046)
C5: at (-1.972, 0.971, 1.295); force (0.014, 0.008, -0.001)
C6: at (-2.105, 0.840, -0.215); force (0.005, -0.008, 0.025)
C7: at (-1.061, 0.200, -1.061); force (0.008, -0.010, 0.004)
C8: at (-1.200, -1.210, -0.591); force (0.017, 0.008, 0.004)
O9: at (-0.910, -2.210, -1.521); force (0.013, 0.000, -0.001)
C10: at (0.392, -2.629, -1.566); force (-0.013, -0.009, -0.007)
C11: at (0.638, -3.777, -2.318); force (-0.005, 0.021, 0.000)
C12: at (1.932, -4.260, -2.430); force (-0.005, 0.001, 0.009)
C13: at (2.987, -3.611, -1.791); force (0.038, -0.032, -0.008)
C14: at (2.731, -2.471, -1.045); force (0.020, 0.013, 0.010)
C15: at (1.437, -1.969, -0.928); force (-0.030, 0.017, 0.014)
C16: at (-2.426, -0.443, -0.905); force (-0.013, 0.002, -0.011)
C17: at (-1.445, 3.335, 2.009); force (-0.068, -0.026, -0.006)
C18: at (-0.540, 4.349, 2.306); force (0.007, 0.025, 0.010)
H19: at (1.532, 4.884, 2.492); force (-0.007, 0.003, 0.005)
H20: at (2.342, 2.625, 1.882); force (0.026, -0.013, -0.003)
H21: at (0.686, 0.951, 1.386); force (2.188, -6.022, -1.619)
H22: at (-1.644, 0.025, 1.724); force (-0.011, -0.001, -0.008)
H23: at (-2.955, 1.189, 1.716); force (0.011, -0.007, 0.000)
H24: at (-2.558, 1.713, -0.675); force (-0.011, 0.006, -0.006)
H25: at (-0.596, 0.539, -1.970); force (-0.003, -0.002, -0.009)
H26: at (-0.940, -1.499, 0.425); force (-0.005, -0.001, -0.008)
H27: at (-0.193, -4.269, -2.802); force (-0.007, -0.005, -0.002)
H28: at (2.117, -5.149, -3.015); force (0.001, -0.007, -0.005)
H29: at (3.994, -3.994, -1.877); force (-0.023, 0.011, -0.001)
H30: at (3.541, -1.956, -0.548); force (0.003, -0.004, -0.002)
H31: at (1.253, -1.067, -0.362); force (0.006, -0.008, -0.004)
H32: at (-3.147, -0.659, -1.673); force (0.008, 0.000, 0.006)
H33: at (-2.509, 3.534, 2.052); force (0.009, 0.008, 0.002)
H34: at (-0.902, 5.331, 2.578); force (0.005, -0.014, -0.008)

CC#C[C@H](Br)CCC(C)C

C1: at (0.710, -4.055, 0.134); force (-0.012, 0.019, -0.015)
C2: at (-0.079, -2.870, -0.185); force (-0.023, 0.036, -0.008)
C3: at (-0.743, -1.898, -0.453); force (0.039, -0.062, 0.018)
C4: at (-1.500, -0.706, -0.776); force (0.001, 0.034, -0.001)
Br5: at (-3.048, -1.194, -1.892); force (-0.005, -0.003, -0.009)
C6: at (-0.683, 0.355, -1.503); force (-0.015, -0.012, -0.008)
C7: at (0.534, 0.810, -0.699); force (0.006, 0.006, 0.029)
C8: at (0.235, 1.348, 0.700); force (0.056, 0.001, 0.039)
C9: at (1.534, 1.766, 1.377); force (0.024, -0.054, 0.045)
C10: at (-0.746, 2.513, 0.670); force (3.083, 0.944, 1.243)
H11: at (0.708, -4.750, -0.704); force (0.002, -0.008, -0.003)
H12: at (1.741, -3.784, 0.349); force (0.014, 0.001, 0.002)
H13: at (0.302, -4.566, 1.003); force (-0.007, -0.009, 0.012)
H14: at (-1.963, -0.298, 0.119); force (-0.003, -0.004, 0.004)
H15: at (-0.358, -0.059, -2.458); force (-0.005, 0.010, 0.006)
H16: at (-1.340, 1.196, -1.723); force (-0.006, 0.004, 0.002)
H17: at (1.232, -0.025, -0.613); force (0.003, -0.003, 0.001)
H18: at (1.044, 1.591, -1.270); force (0.002, 0.006, -0.012)
H19: at (-0.204, 0.539, 1.295); force (0.004, 0.014, -0.010)
H20: at (2.005, 2.580, 0.824); force (0.011, 0.017, -0.012)
H21: at (1.356, 2.111, 2.396); force (0.000, -0.006, -0.029)
H22: at (2.241, 0.936, 1.419); force (-0.011, 0.021, -0.004)
H23: at (-0.356, 3.321, 0.048); force (0.067, 0.022, 0.035)
H24: at (-1.641, 2.250, 0.302); force (-3.289, -1.004, -1.364)
H25: at (-0.905, 2.910, 1.672); force (0.065, 0.030, 0.039)

C#C[C@](O)(CN(C)C)OC

C1: at (0.954, 0.035, 3.401); force (-0.001, 0.004, 0.012)
C2: at (0.762, -0.173, 2.231); force (-0.004, -0.002, -0.012)
C3: at (0.460, -0.386, 0.802); force (-0.010, 0.019, 0.001)
O4: at (1.648, -0.679, 0.136); force (0.009, -0.007, 0.005)
C5: at (-0.161, 0.883, 0.195); force (-0.020, -0.035, 0.007)
N6: at (-0.055, 0.843, -1.257); force (-0.001, 0.008, -0.135)
C7: at (-1.207, 0.201, -1.879); force (0.427, -0.178, -2.295)
C8: at (0.140, 2.174, -1.814); force (0.003, -0.009, 0.000)
O9: at (-0.497, -1.410, 0.649); force (-0.004, -0.011, -0.009)
C10: at (-0.062, -2.680, 1.113); force (-0.022, -0.012, 0.017)
H11: at (1.139, 0.211, 4.432); force (0.005, 0.001, 0.007)
H12: at (1.476, -0.365, -0.770); force (0.000, -0.001, -0.013)
H13: at (0.417, 1.728, 0.565); force (0.002, 0.000, -0.006)
H14: at (-1.193, 0.983, 0.546); force (-0.009, 0.009, 0.012)
H15: at (-1.012, 0.097, -3.056); force (-0.449, 0.226, 2.598)
H16: at (-1.351, -0.786, -1.453); force (0.022, -0.022, -0.086)
H17: at (-2.124, 0.789, -1.729); force (0.028, -0.005, -0.101)
H18: at (-0.712, 2.837, -1.615); force (-0.008, 0.004, 0.000)
H19: at (0.265, 2.095, -2.893); force (-0.001, -0.004, -0.003)
H20: at (1.038, 2.623, -1.395); force (0.008, 0.002, 0.012)
H21: at (0.140, -2.651, 2.185); force (-0.002, -0.004, -0.009)
H22: at (-0.878, -3.370, 0.917); force (0.014, 0.011, 0.001)
H23: at (0.832, -3.003, 0.584); force (0.010, 0.004, -0.003)

C=C[C@H](CF)S/C=C\N

C1: at (2.317, 2.232, -1.084); force (0.009, -0.005, -0.010)
C2: at (1.152, 1.864, -0.556); force (-0.027, 0.021, 0.013)
C3: at (0.694, 0.443, -0.468); force (0.019, -0.002, 0.000)
C4: at (-0.634, 0.233, -1.167); force (-0.012, -0.024, 0.017)
F5: at (-1.598, 1.083, -0.640); force (0.001, 0.000, 0.000)
S6: at (0.619, 0.002, 1.311); force (-0.019, 0.055, 0.001)
C7: at (0.184, -1.697, 1.261); force (-4.922, 4.374, 0.084)
C8: at (-1.097, -2.111, 1.333); force (-0.032, 0.145, -0.005)
N9: at (-2.205, -1.310, 1.284); force (-0.038, -0.058, 0.016)
H10: at (2.607, 3.271, -1.134); force (0.000, 0.002, 0.002)
H11: at (3.012, 1.501, -1.478); force (0.001, -0.002, 0.004)
H12: at (0.472, 2.609, -0.159); force (0.012, -0.018, -0.013)
H13: at (1.426, -0.214, -0.944); force (-0.008, 0.010, 0.004)
H14: at (-0.536, 0.469, -2.226); force (-0.004, 0.008, -0.018)
H15: at (-0.988, -0.790, -1.042); force (0.006, 0.019, 0.003)
H16: at (0.881, -2.342, 1.247); force (4.988, -4.532, -0.091)
H17: at (-1.305, -3.172, 1.381); force (-0.002, -0.010, 0.004)
H18: at (-2.047, -0.319, 1.384); force (0.014, 0.007, 0.002)
H19: at (-3.047, -1.660, 1.700); force (0.012, 0.012, -0.015)

N#Cc1ccc(N[C@H](C(=O)O)C2CC2)cc1

N1: at (-1.778, -0.044, -5.903); force (0.004, 0.006, 0.037)
C2: at (-1.427, 0.099, -4.807); force (0.006, 0.011, -0.022)
C3: at (-0.989, 0.275, -3.456); force (-0.026, -0.071, 0.043)
C4: at (-1.335, -0.653, -2.476); force (-0.020, -0.040, 0.019)
C5: at (-0.904, -0.492, -1.167); force (-0.015, 0.032, -0.137)
C6: at (-0.121, 0.614, -0.812); force (0.256, 0.305, 0.255)
N7: at (0.351, 0.796, 0.472); force (-0.034, -0.060, -0.005)
C8: at (-0.268, 0.151, 1.600); force (-0.014, -0.008, 0.005)
C9: at (-0.235, 1.122, 2.762); force (0.007, 0.013, 0.003)
O10: at (0.317, 2.192, 2.751); force (-0.012, -0.017, 0.000)
O11: at (-0.886, 0.636, 3.829); force (-0.001, 0.019, 0.003)
C12: at (0.424, -1.137, 2.025); force (-0.014, -0.012, 0.016)
C13: at (1.917, -1.146, 2.179); force (0.011, -0.025, 0.018)
C14: at (1.271, -1.904, 1.054); force (0.006, -0.013, -0.015)
C15: at (0.226, 1.543, -1.806); force (2.259, 3.202, 0.899)
C16: at (-0.200, 1.377, -3.108); force (0.225, 0.336, 0.045)
H17: at (-1.938, -1.510, -2.741); force (0.016, 0.022, 0.002)
H18: at (-1.159, -1.239, -0.432); force (0.009, 0.008, 0.024)
H19: at (0.688, 1.723, 0.686); force (0.012, 0.033, -0.045)
H20: at (-1.322, -0.062, 1.392); force (-0.008, -0.001, 0.005)
H21: at (-0.805, 1.296, 4.529); force (0.005, -0.013, -0.008)
H22: at (-0.140, -1.713, 2.745); force (0.004, 0.008, -0.007)
H23: at (2.335, -1.701, 3.005); force (-0.004, 0.008, -0.010)
H24: at (2.443, -0.242, 1.911); force (0.005, 0.014, -0.006)
H25: at (1.391, -1.496, 0.063); force (0.004, 0.001, 0.006)
H26: at (1.241, -2.981, 1.112); force (-0.003, 0.006, 0.003)
H27: at (1.017, 2.654, -1.465); force (-2.671, -3.758, -1.112)
H28: at (0.071, 2.099, -3.864); force (-0.008, -0.003, -0.013)